## Electron affinities of radicals (calculated, isolated molecules, 298.15 K, ±0.5 kcal/mol)

{"radical": "CCCNS(=O)(=O)[CH]Cl", "anion": "CCCNS(=O)(=O)[CH-]Cl", "electron_affinity_kcal_per_mol": 53.4}
{"radical": "CCC[N]S(=O)(=O)CCl", "anion": "CCC[N-]S(=O)(=O)CCl", "electron_affinity_kcal_per_mol": 75.5}